Calculated forces (±0.009 eV/Å), one bond to hydrogen stretched or pressed. Atoms in the order of the SMILES, hydrogens last

| molecule | bond | relaxed length (Å) | length (Å) | force on H, away from its neighbour (eV/Å) | energy above the relaxed shape (eV) |
| --- | --- | --- | --- | --- | --- |
| C[S@](=O)C[C@](N)(O)CCl | C4–H13 | 1.090 | 0.959 | 6.364 | 0.366 |